# (AgCl)12 clusters by shape (±0.4 kcal/mol), calculated

shape                         neighbours per atom  length × width × height (Å)  energy above the lowest of the shapes tried (kcal/mol)
stack of 2 rings of 12 atoms  3.0                  9.2 × 9.2 × 3.1              27.1
hollow cage                   3.0                  7.5 × 7.4 × 6.2              9.8
stack of 4 rings of 6 atoms   3.5                  8.3 × 5.7 × 4.9              0.0

Lowest (Å):
Ag (1.71, -0.03, -0.24); Cl (1.38, 2.36, -0.35); Ag (-0.87, 1.48, -0.23); Cl (-2.77, -0.01, -0.34); Ag (-0.88, -1.51, -0.23); Cl (1.35, -2.41, -0.35); Cl (2.82, -0.02, 2.45); Ag (0.90, 1.56, 2.41); Cl (-1.41, 2.45, 2.46); Ag (-1.81, 0.00, 2.42); Cl (-1.43, -2.45, 2.47); Ag (0.89, -1.56, 2.42); Ag (1.82, 0.00, 5.13); Cl (1.43, 2.45, 5.07); Ag (-0.89, 1.56, 5.14); Cl (-2.82, 0.01, 5.11); Ag (-0.89, -1.54, 5.15); Cl (1.42, -2.45, 5.10); Cl (2.78, 0.02, 7.88); Ag (0.88, 1.51, 7.77); Cl (-1.36, 2.40, 7.89); Ag (-1.70, 0.01, 7.80); Cl (-1.35, -2.37, 7.93); Ag (0.89, -1.48, 7.79)

* * *

# (CdO)8 clusters by shape (machine-learned potential, ±1.7 kJ/mol)

shape,neighbours per atom,length × width × height (Å),energy above the lowest (kJ/mol)
hollow cage,3.0,5.7 × 3.8 × 3.8,15
block of 2 × 2 × 4 atoms,3.5,6.4 × 2.5 × 2.5,55
stack of 2 rings of 8 atoms,3.0,5.2 × 5.2 × 2.4,0

Lowest (Å):
Cd (2.39, 0.18, -0.87); O (2.07, 2.17, -0.48); Cd (0.12, 2.68, -0.12); O (-1.86, 2.30, 0.25); Cd (-2.42, 0.34, 0.02); O (-2.08, -1.66, -0.27); Cd (-0.15, -2.16, -0.74); O (1.85, -1.79, -0.99); O (3.18, -0.15, 1.33); Cd (2.20, 1.59, 1.81); O (0.56, 2.74, 2.21); Cd (-1.19, 1.70, 2.44); O (-2.38, 0.03, 2.36); Cd (-1.39, -1.72, 1.99); O (0.24, -2.86, 1.48); Cd (2.01, -1.83, 1.37)

* * *

# (CsCl)18 clusters by shape (±0.017 eV)

shape,neighbours per atom,length × width × height (Å),energy above the lowest of the shapes tried (eV)
hollow cage,3.0,14.1 × 9.7 × 9.1,3.71
block of 2 × 2 × 9 atoms,3.8,26.7 × 3.5 × 3.5,1.33
stack of 3 rings of 12 atoms,3.3,12.7 × 12.7 × 6.6,3.26
block of 3 × 3 × 4 atoms,4.2,10.3 × 6.9 × 6.9,0.00
stack of 6 rings of 6 atoms,3.7,16.7 × 6.8 × 5.9,1.40
block of 2 × 3 × 6 atoms,4.0,16.9 × 6.8 × 3.6,0.48

Lowest (Å):
Cs 0.245 0.232 0.305
Cl 0.151 0.149 3.537
Cs 0.137 0.133 6.972
Cl 0.236 0.246 10.207
Cl 0.136 3.515 0.206
Cs 0.072 3.521 3.648
Cl 0.086 3.520 6.995
Cs 0.116 3.533 10.427
Cs 0.237 6.797 0.299
Cl 0.153 6.893 3.531
Cs 0.133 6.907 6.964
Cl 0.231 6.820 10.200
Cl 3.527 0.135 0.206
Cs 3.524 0.073 3.648
Cl 3.523 0.090 6.997
Cs 3.522 0.132 10.428
Cs 3.520 3.519 0.153
Cl 3.525 3.521 3.536
Cs 3.511 3.517 7.055
Cl 3.515 3.530 10.443
Cl 3.518 6.903 0.201
Cs 3.524 6.970 3.644
Cl 3.518 6.942 6.991
Cs 3.519 6.928 10.420
Cs 6.809 0.245 0.305
Cl 6.896 0.155 3.536
Cs 6.909 0.150 6.970
Cl 6.809 0.251 10.205
Cl 6.903 3.527 0.203
Cs 6.976 3.528 3.646
Cl 6.937 3.536 6.993
Cs 6.913 3.538 10.423
Cs 6.801 6.809 0.298
Cl 6.897 6.900 3.530
Cs 6.902 6.921 6.966
Cl 6.807 6.826 10.202

* * *

# (KI)10 clusters by shape (±0.017 eV)

| shape | neighbours per atom | length × width × height (Å) | energy above the lowest of the shapes tried (eV) |
| --- | --- | --- | --- |
| hollow cage | 3.0 | 9.9 × 9.3 × 7.2 | 1.09 |
| stack of 2 rings of 10 atoms | 3.0 | 10.8 × 10.4 × 3.6 | 1.35 |
| block of 2 × 2 × 5 atoms | 3.6 | 13.6 × 3.7 × 3.7 | 0.00 |

Lowest (Å):
K 0.176 0.203 0.247
I -0.069 -0.052 3.582
K 0.104 0.127 6.958
I -0.071 -0.051 10.335
K 0.177 0.193 13.671
I -0.012 3.533 0.159
K 0.095 3.406 3.551
I -0.051 3.556 6.962
K 0.098 3.407 10.373
I -0.019 3.522 13.765
I 3.502 -0.031 0.151
K 3.391 0.083 3.546
I 3.532 -0.055 6.958
K 3.388 0.080 10.369
I 3.504 -0.033 13.762
K 3.314 3.299 0.249
I 3.554 3.541 3.585
K 3.378 3.375 6.961
I 3.557 3.538 10.338
K 3.308 3.296 13.674

* * *

# (KI)24 clusters by shape (machine-learned potential, ±1.7 kJ/mol)

shape	neighbours per atom	length × width × height (Å)	energy above the lowest of the shapes tried (kJ/mol)
block of 3 × 4 × 4 atoms	4.3	10.6 × 10.6 × 7.1	0
stack of 4 rings of 12 atoms	3.5	12.9 × 12.9 × 10.3	423
stack of 6 rings of 8 atoms	3.7	17.2 × 8.5 × 8.5	306
block of 2 × 4 × 6 atoms	4.2	17.3 × 10.4 × 3.6	76
stack of 8 rings of 6 atoms	3.8	23.9 × 7.0 × 6.2	248

Lowest (Å):
atom,x,y,z
K,0.169,0.249,0.251
I,0.005,-0.007,3.561
K,0.088,0.098,7.004
I,0.104,0.069,10.365
I,-0.009,3.560,-0.000
K,0.024,3.476,3.481
I,-0.057,3.521,6.919
K,0.078,3.431,10.342
K,0.072,7.003,0.112
I,-0.056,6.913,3.534
K,0.022,6.959,6.971
I,-0.008,6.873,10.452
I,0.081,10.364,0.090
K,0.067,10.336,3.451
I,-0.015,10.440,6.894
K,0.150,10.184,10.204
I,3.491,-0.002,-0.018
K,3.493,0.035,3.488
I,3.493,-0.050,6.904
K,3.496,0.084,10.352
K,3.481,3.504,0.024
I,3.479,3.495,3.484
K,3.476,3.459,6.981
I,3.483,3.532,10.488
I,3.478,6.919,-0.048
K,3.476,6.991,3.461
I,3.477,6.955,6.957
K,3.481,6.947,10.417
K,3.473,10.367,0.096
I,3.473,10.500,3.544
K,3.474,10.414,6.959
I,3.472,10.452,10.465
K,6.814,0.265,0.246
I,6.982,0.009,3.556
K,6.898,0.114,6.999
I,6.888,0.085,10.360
I,6.970,3.576,-0.000
K,6.935,3.490,3.481
I,7.005,3.536,6.918
K,6.889,3.446,10.340
K,6.883,7.018,0.109
I,7.006,6.927,3.532
K,6.933,6.973,6.970
I,6.970,6.889,10.452
I,6.866,10.379,0.091
K,6.879,10.349,3.452
I,6.962,10.454,6.894
K,6.795,10.199,10.204

* * *

# ZnSe clusters by size (errors not measured)

{"units": "2", "neighbours per atom": "2.0", "mean bond (Å)": "2.33", "binding energy per unit, from single units (eV)": "2.03"}
{"units": "3", "neighbours per atom": "2.0", "mean bond (Å)": "2.27", "binding energy per unit, from single units (eV)": "2.91"}
{"units": "4", "neighbours per atom": "2.0", "mean bond (Å)": "2.26", "binding energy per unit, from single units (eV)": "3.05"}
{"units": "5", "neighbours per atom": "2.8", "mean bond (Å)": "2.41", "binding energy per unit, from single units (eV)": "3.12"}
{"units": "6", "neighbours per atom": "3.0", "mean bond (Å)": "2.42", "binding energy per unit, from single units (eV)": "3.36"}
{"units": "8", "neighbours per atom": "3.0", "mean bond (Å)": "2.41", "binding energy per unit, from single units (eV)": "3.51"}